Reaction enthalpies from bond strengths (calculated, gas phase, 298.15 K, bond dissociation enthalpies in kJ/mol, ±2 kJ/mol)

C=CC=Nc1ccc(C#N)cc1 + CCl (chloromethane) -> CC=CC=Nc1ccc(C#N)cc1 + Cl (hydrogen chloride); broken C-H in C=CC=Nc1ccc(C#N)cc1 468.5, C-Cl in CCl (chloromethane) 349.7; formed C-C in CC=CC=Nc1ccc(C#N)cc1 433.4, H-Cl in Cl (hydrogen chloride) 431.1; ΔH 818.2 - 864.5 = -46.3 kJ/mol